Bonds broken and formed, calculated (isolated molecules, 298.15 K, bond dissociation enthalpies in kJ/mol, machine-learned potential, ±2 kJ/mol)

C=CC=CCNC(C)=O + water, O -> C=CC=C(O)CNC(C)=O + hydrogen, [H][H]; broken C-H in C=CC=CCNC(C)=O 462, O-H in water, O 496; formed C-O in C=CC=C(O)CNC(C)=O 475, H-H in hydrogen, [H][H] 435; ΔH 958 - 910 = 48 kJ/mol